Calculated heats of reaction (gas phase, 298.15 K, from a machine-learned potential, ±0.8 kcal/mol):

| reaction | type | ΔH (kcal/mol) |
| --- | --- | --- |
| CSCC(O)=CC(F)F + 1,3-butadiene (C=CC=C) = CSCC1(O)CC=CCC1C(F)F | Diels-Alder reaction with 1,3-butadiene | -36.4 |
| C[Si](C)(C)C=C(O)CC(F)F + 1,3-butadiene (C=CC=C) = C[Si](C)(C)C1CC=CCC1(O)CC(F)F | Diels-Alder reaction with 1,3-butadiene | -32.3 |
| C[Si](C)(C)C=C(O)Cc1ccccc1 + methane (C) = CC(O)=C[Si](C)(C)C + toluene (Cc1ccccc1) | exchange of groups with methane | 3.2 |
| C[Si](C)(C)CC(O)=CBr + hydrogen chloride (Cl) = C[Si](C)(C)CC(O)(Cl)CBr | addition of hydrogen chloride to the C=C bond | -12.3 |
| C[Si](C)(C)CC(O)=Cc1ccc(F)cc1 + hydrogen bromide (Br) = C[Si](C)(C)CC(O)C(Br)c1ccc(F)cc1 | addition of hydrogen bromide to the C=C bond | -10.4 |
| Cc1ccc(C=C(O)Cc2ccc(Cl)cc2)cc1 + methane (C) = C=C(O)Cc1ccc(Cl)cc1 + Cc1ccc(C)cc1 | exchange of groups with methane | 6.9 |
| N#CC=C(O)CB(O)O + hydrogen ([H][H]) = N#CCC(O)CB(O)O | hydrogenation of the C=C bond | -20.4 |
| N#CCC=C(O)CC(F)F + hydrogen chloride (Cl) = N#CCCC(O)(Cl)CC(F)F | addition of hydrogen chloride to the C=C bond | -13.9 |
| N#CCC=C(O)CCC#N + 1,3-butadiene (C=CC=C) = N#CCCC1(O)CC=CCC1CC#N | Diels-Alder reaction with 1,3-butadiene | -37.2 |
| N#CCCC(O)=Cc1cccs1 + chlorine (ClCl) = N#CCC(Cl)C(O)=Cc1cccs1 + hydrogen chloride (Cl) | chlorination of a saturated carbon | -27.0 |
| N#Cc1ccc(CC(O)=Cc2ccccc2)cc1 + hydrogen chloride (Cl) = N#Cc1ccc(CC(O)C(Cl)c2ccccc2)cc1 | addition of hydrogen chloride to the C=C bond | -9.4 |
| NC(=O)C=C(O)CB(O)O + hydrogen chloride (Cl) = NC(=O)C(Cl)C(O)CB(O)O | addition of hydrogen chloride to the C=C bond | 3.4 |